**Computed enthalpies of homolysis (gas phase, 298.15 K, ±0.5 kcal/mol)**

**Nc1cncnc1**

| bond | radicals formed | enthalpy of homolysis (kcal/mol) |
| --- | --- | --- |
| C-H | Nc1cn[c]nc1 + [H] | 110.0 |
| C-H | Nc1[c]ncnc1 + [H] | 105.7 |
| C-N | [NH2] + [c]1cncnc1 | 104.9 |
| N-H | [NH]c1cncnc1 + [H] | 92.3 |

**Nc1ncc(-c2ccccc2)cn1**

| bond | radicals formed | enthalpy of homolysis (kcal/mol) |
| --- | --- | --- |
| C-C | Nc1nc[c]cn1 + [c]1ccccc1 | 120.8 |
| C-H | Nc1ncc(-c2cc[c]cc2)cn1 + [H] | 113.1 |
| C-H | Nc1ncc(-c2c[c]ccc2)cn1 + [H] | 112.7 |
| C-H | Nc1ncc(-c2[c]cccc2)cn1 + [H] | 112.6 |
| C-N | [NH2] + [c]1ncc(-c2ccccc2)cn1 | 111.5 |
| C-H | Nc1n[c]c(-c2ccccc2)cn1 + [H] | 106.1 |
| N-H | [NH]c1ncc(-c2ccccc2)cn1 + [H] | 102.4 |

**Nc1ncc(C(=O)O)cn1**

| bond | radicals formed | enthalpy of homolysis (kcal/mol) |
| --- | --- | --- |
| C-N | [NH2] + O=C(O)c1cn[c]nc1 | 114.1 |
| C-C | Nc1nc[c]cn1 + O=[C]O | 110.4 |
| O-H | Nc1ncc(C([O])=O)cn1 + [H] | 110.4 |
| C-O | Nc1ncc([C]=O)cn1 + [OH] | 109.5 |
| C-H | Nc1n[c]c(C(=O)O)cn1 + [H] | 107.6 |
| N-H | [NH]c1ncc(C(=O)O)cn1 + [H] | 106.6 |